Reaction enthalpies from bond strengths (calculated, gas phase, 298.15 K, bond dissociation enthalpies in kcal/mol, ±0.6 kcal/mol)

O=C(CO)c1cccc(Br)c1 + S -> OCS + O=Cc1cccc(Br)c1
Broken: C-C in O=C(CO)c1cccc(Br)c1 83.0, S-H in S 90.9
Formed: C-S in OCS 72.8, C-H in O=Cc1cccc(Br)c1 91.1
ΔH = 173.9 - 163.9 = 10.0 kcal/mol

O=C(CO)c1cccc(C(F)(F)F)c1 + ClCl -> Cl + O=C(CO)c1cccc(C(F)(F)F)c1Cl
Broken: H-C in O=C(CO)c1cccc(C(F)(F)F)c1 113.5, Cl-Cl in ClCl 57.8
Formed: H-Cl in Cl 103.0, C-Cl in O=C(CO)c1cccc(C(F)(F)F)c1Cl 89.3
ΔH = 171.3 - 192.3 = -21.0 kcal/mol